# Conformers, computed (isolated molecules, atoms numbered as in the SMILES, hydrogens last, ±0.1 kcal/mol)

## CSc1nc(N(C)C)cs1

conformer	shape	ΔE (kcal/mol)
1	C1-S2-C3-N4 -2°; N4-C5-N6-C7 -175°	0.00
2	C1-S2-C3-N4 -180°; N4-C5-N6-C7 -37°	0.69

## CSc1nc(NC(C)=O)cs1

conformer	shape	ΔE (kcal/mol)
1	C1-S2-C3-N4 0°; N4-C5-N6-C7 -179°; C5-N6-C7-C8 179°	0.00
2	C1-S2-C3-N4 1°; N4-C5-N6-C7 -178°; C5-N6-C7-C8 177°	0.05
3	C1-S2-C3-N4 0°; N4-C5-N6-C7 180°; C5-N6-C7-C8 0°	4.14
4	C1-S2-C3-N4 1°; N4-C5-N6-C7 0°; C5-N6-C7-C8 0°	5.07

19
CSc1nc(NC(C)=O)cs1 conformer 1, 0.00 kcal/mol
C -0.399 3.778 0.821
S 1.373 3.524 0.653
C 1.376 1.820 0.290
N 0.310 1.076 0.201
C 0.670 -0.218 -0.100
N -0.392 -1.110 -0.224
C -0.280 -2.443 -0.506
C -1.586 -3.195 -0.553
O 0.793 -2.985 -0.688
C 2.000 -0.467 -0.240
S 2.868 0.998 0.017
H -0.525 4.834 1.044
H -0.905 3.526 -0.106
H -0.792 3.173 1.632
H -1.302 -0.706 -0.087
H -1.663 -3.812 0.340
H -1.573 -3.855 -1.416
H -2.454 -2.541 -0.606
H 2.482 -1.397 -0.473

19
CSc1nc(NC(C)=O)cs1 conformer 2, 0.05 kcal/mol
C -2.256 0.057 -3.156
S -1.155 1.466 -3.350
C -0.223 1.292 -1.888
N -0.387 0.346 -1.007
C 0.508 0.509 0.025
N 0.426 -0.451 1.030
C 1.182 -0.479 2.170
C 0.835 -1.596 3.122
O 2.042 0.347 2.404
C 1.353 1.572 -0.060
S 1.021 2.429 -1.517
H -2.930 0.092 -4.008
H -2.814 0.143 -2.230
H -1.690 -0.869 -3.163
H -0.274 -1.156 0.884
H 0.472 -2.482 2.606
H 1.716 -1.842 3.704
H 0.058 -1.249 3.803
H 2.116 1.872 0.632

19
CSc1nc(NC(C)=O)cs1 conformer 3, 4.14 kcal/mol
C 2.309 0.811 -3.092
S 2.176 -0.963 -2.830
C 1.124 -0.958 -1.443
N 0.658 0.113 -0.869
C -0.143 -0.221 0.201
N -0.676 0.883 0.858
C -1.507 1.003 1.947
C -1.971 -0.253 2.628
O -1.836 2.110 2.325
C -0.283 -1.558 0.437
S 0.624 -2.446 -0.728
H 1.328 1.238 -3.276
H 2.764 1.287 -2.229
H 2.943 0.931 -3.967
H -0.406 1.766 0.453
H -1.121 -0.826 2.997
H -2.605 0.036 3.458
H -2.535 -0.879 1.937
H -0.843 -2.075 1.192

19
CSc1nc(NC(C)=O)cs1 conformer 4, 5.07 kcal/mol
C -2.624 -0.714 1.340
S -3.223 -0.018 -0.207
C -1.694 0.388 -0.935
N -0.532 0.165 -0.387
C 0.470 0.598 -1.216
N 1.806 0.468 -0.851
C 2.423 -0.055 0.270
C 1.586 -0.621 1.381
O 3.638 -0.036 0.316
C 0.069 1.152 -2.398
S -1.647 1.138 -2.487
H -2.074 0.034 1.902
H -1.989 -1.573 1.145
H -3.511 -1.019 1.888
H 2.479 0.814 -1.516
H 0.964 -1.436 1.018
H 2.268 -0.972 2.148
H 0.916 0.135 1.780
H 0.674 1.553 -3.192